Bond strengths (calculated, gas phase, 298.15 K, machine-learned potential, ±0.5 kcal/mol)

**CC(=O)NCN=CCF**

| bond | radicals formed | bond dissociation enthalpy (kcal/mol) |
| --- | --- | --- |
| C-N | [CH2]NC(C)=O + [N]=CCF | 71.5 |
| C-H | CC(=O)N[CH]N=CCF + hydrogen atom, [H] | 78.9 |
| C-N | CC([NH])=O + [CH2]N=CCF | 85.2 |
| C-H | CC(=O)NCN=C[CH]F + hydrogen atom, [H] | 87.5 |
| C-C | methyl radical, [CH3] + O=[C]NCN=CCF | 89.1 |
| C-C | [CH]=NCNC(C)=O + [CH2]F | 92.2 |
| C-N | acetyl radical, C[C]=O + [NH]CN=CCF | 96.8 |
| C-H | CC(=O)NCN=[C]CF + hydrogen atom, [H] | 99.2 |
| C-F | [CH2]C=NCNC(C)=O + fluorine atom, [F] | 99.6 |
| C-H | [CH2]C(=O)NCN=CCF + hydrogen atom, [H] | 100.7 |
| N-H | CC(=O)[N]CN=CCF + hydrogen atom, [H] | 109.1 |

**CC(=O)OCC=NCN**

| bond | radicals formed | bond dissociation enthalpy (kcal/mol) |
| --- | --- | --- |
| C-N | CC(=O)OCC=[N] + [CH2]N | 71.3 |
| C-O | CC([O])=O + [CH2]C=NCN | 76.0 |
| C-N | [CH2]N=CCOC(C)=O + amino radical, [NH2] | 76.5 |
| C-H | CC(=O)OCC=N[CH]N + hydrogen atom, [H] | 76.5 |
| C-C | [CH2]OC(C)=O + [CH]=NCN | 87.7 |
| C-H | CC(=O)O[CH]C=NCN + hydrogen atom, [H] | 87.8 |
| C-C | methyl radical, [CH3] + NCN=CCO[C]=O | 95.0 |
| C-H | CC(=O)OC[C]=NCN + hydrogen atom, [H] | 96.6 |
| C-H | [CH2]C(=O)OCC=NCN + hydrogen atom, [H] | 98.5 |
| C-O | acetyl radical, C[C]=O + NCN=CC[O] | 99.5 |
| N-H | CC(=O)OCC=NC[NH] + hydrogen atom, [H] | 101.3 |

**CC(=O)OCN=CCO**

| bond | radicals formed | bond dissociation enthalpy (kcal/mol) |
| --- | --- | --- |
| C-H | CC(=O)OCN=C[CH]O + hydrogen atom, [H] | 79.0 |
| C-O | CC([O])=O + [CH2]N=CCO | 79.2 |
| C-N | [CH2]OC(C)=O + [N]=CCO | 79.3 |
| C-H | CC(=O)O[CH]N=CCO + hydrogen atom, [H] | 85.3 |
| C-O | [CH2]C=NCOC(C)=O + hydroxyl radical, [OH] | 85.5 |
| C-C | [CH]=NCOC(C)=O + [CH2]O | 90.6 |
| C-C | methyl radical, [CH3] + O=[C]OCN=CCO | 94.3 |
| C-O | acetyl radical, C[C]=O + [O]CN=CCO | 97.5 |
| C-H | [CH2]C(=O)OCN=CCO + hydrogen atom, [H] | 98.6 |
| C-H | CC(=O)OCN=[C]CO + hydrogen atom, [H] | 100.4 |
| O-H | CC(=O)OCN=CC[O] + hydrogen atom, [H] | 109.0 |